## Effects of one substituent, calculated (isolated molecules, 298.15 K, ±0.5 kcal/mol)

### Bond dissociation enthalpy

substituent: molecule, product, bond dissociation enthalpy (kcal/mol)
- 4-methoxyphenyl: COc1ccc(C(O)C(=O)CCC(=O)O)cc1, COc1ccc(C(O)C(=O)[CH]CC(=O)O)cc1 + [H], 92.9
- carboxymethyl: O=C(O)CCC(=O)C(O)CC(=O)O, O=C(O)C[CH]C(=O)C(O)CC(=O)O + [H], 93.1
- H: O=C(O)CCC(=O)CO, O=C(O)C[CH]C(=O)CO + [H], 93.7
- acetyl: CC(=O)C(O)C(=O)CCC(=O)O, CC(=O)C(O)C(=O)[CH]CC(=O)O + [H], 94.8
- isopropenyl: C=C(C)C(O)C(=O)CCC(=O)O, C=C(C)C(O)C(=O)[CH]CC(=O)O + [H], 95.0
- dihydroxyboryl: O=C(O)CCC(=O)C(O)B(O)O, O=C(O)C[CH]C(=O)C(O)B(O)O + [H], 96.7

substituent: molecule, product, bond dissociation enthalpy (kcal/mol)
- benzyl: CC(Cl)CCCc1ccccc1, [CH3] + Cl[CH]CCCc1ccccc1, 88.6
- isopropyl: CC(C)CCC(C)Cl, CC(C)CC[CH]Cl + [CH3], 88.6
- methyl: CCCC(C)Cl, CCC[CH]Cl + [CH3], 88.8
- ethyl: CCCCC(C)Cl, CCCC[CH]Cl + [CH3], 88.8
- H: CCC(C)Cl, CC[CH]Cl + [CH3], 89.0
- mercapto: CC(Cl)CCS, [CH3] + SCC[CH]Cl, 89.2
- aminomethyl: CC(Cl)CCCN, [CH3] + NCCC[CH]Cl, 89.2
- phenyl: CC(Cl)CCc1ccccc1, [CH3] + Cl[CH]CCc1ccccc1, 89.3
- trifluoromethyl: CC(Cl)CCC(F)(F)F, [CH3] + FC(F)(F)CC[CH]Cl, 89.4
- acetoxy: CC(=O)OCCC(C)Cl, CC(=O)OCC[CH]Cl + [CH3], 89.4
- fluoro: CC(Cl)CCF, [CH3] + FCC[CH]Cl, 89.4
- formyl: CC(Cl)CCC=O, [CH3] + O=CCC[CH]Cl, 89.4
- methoxycarbonyl: COC(=O)CCC(C)Cl, COC(=O)CC[CH]Cl + [CH3], 89.5
- ethynyl: C#CCCC(C)Cl, C#CCC[CH]Cl + [CH3], 89.5
- nitro: CC(Cl)CC[N+](=O)[O-], [CH3] + O=[N+]([O-])CC[CH]Cl, 89.5
- hydroxy: CC(Cl)CCO, [CH3] + OCC[CH]Cl, 89.5
- methoxy: COCCC(C)Cl, COCC[CH]Cl + [CH3], 89.5
- chloro: CC(Cl)CCCl, [CH3] + Cl[CH]CCCl, 89.6
- carbamoyl: CC(Cl)CCC(N)=O, [CH3] + NC(=O)CC[CH]Cl, 89.7
- cyano: CC(Cl)CCC#N, [CH3] + N#CCC[CH]Cl, 89.7

### Deprotonation enthalpy

substituent: molecule, product, deprotonation enthalpy (kcal/mol)
- nitro: O=CC(O)C(=O)OC[N+](=O)[O-], O=C[C-](O)C(=O)OC[N+](=O)[O-], 324.8
- bromo: O=CC(O)C(=O)OCBr, O=C[C-](O)C(=O)OCBr, 327.4
- trifluoromethyl: O=CC(O)C(=O)OCC(F)(F)F, O=C[C-](O)C(=O)OCC(F)(F)F, 328.1
- carbamoyl: NC(=O)COC(=O)C(O)C=O, NC(=O)COC(=O)[C-](O)C=O, 328.3
- fluoro: O=CC(O)C(=O)OCF, O=C[C-](O)C(=O)OCF, 329.6
- mercapto: O=CC(O)C(=O)OCS, O=C[C-](O)C(=O)OCS, 330.7
- acetoxy: CC(=O)OCOC(=O)C(O)C=O, CC(=O)OCOC(=O)[C-](O)C=O, 331.3
- methylthio: CSCOC(=O)C(O)C=O, CSCOC(=O)[C-](O)C=O, 332.3
- ethynyl: C#CCOC(=O)C(O)C=O, C#CCOC(=O)[C-](O)C=O, 332.8
- methoxy: COCOC(=O)C(O)C=O, COCOC(=O)[C-](O)C=O, 333.6
- phenyl: O=CC(O)C(=O)OCc1ccccc1, O=C[C-](O)C(=O)OCc1ccccc1, 334.6
- benzyl: O=CC(O)C(=O)OCCc1ccccc1, O=C[C-](O)C(=O)OCCc1ccccc1, 334.7
- aminomethyl: NCCOC(=O)C(O)C=O, NCCOC(=O)[C-](O)C=O, 335.0
- methoxycarbonyl: COC(=O)COC(=O)C(O)C=O, COC(=O)COC(=O)[C-](O)C=O, 335.5
- vinyl: C=CCOC(=O)C(O)C=O, C=CCOC(=O)[C-](O)C=O, 335.6
- tert-butyl: CC(C)(C)COC(=O)C(O)C=O, CC(C)(C)COC(=O)[C-](O)C=O, 336.1
- cyclopropyl: O=CC(O)C(=O)OCC1CC1, O=C[C-](O)C(=O)OCC1CC1, 336.3
- H: COC(=O)C(O)C=O, COC(=O)[C-](O)C=O, 336.5
- dimethylamino: CN(C)COC(=O)C(O)C=O, CN(C)COC(=O)[C-](O)C=O, 336.5
- methyl: CCOC(=O)C(O)C=O, CCOC(=O)[C-](O)C=O, 336.9